**Vibrations (computed, isolated molecules, harmonic)**

N#C[C@@H]1CCC[C@H](Cc2ccnnc2)c2ccccc2C1, C18H19N3

Vibrational wavenumbers, cm⁻¹: 19, 34, 45, 71, 78, 116, 132, 145, 192, 219, 238, 245, 266, 298, 342, 367, 369, 379, 420, 456, 460, 488, 505, 539, 569, 580, 599, 614, 680, 686, 712, 754, 771, 773, 778, 797, 842, 848, 870, 885, 896, 916, 931, 951, 952, 969, 994, 1002, 1012, 1021, 1037, 1052, 1064, 1072, 1076, 1106, 1111, 1123, 1142, 1171, 1180, 1188, 1199, 1203, 1219, 1235, 1250, 1256, 1267, 1297, 1314, 1320, 1323, 1326, 1363, 1366, 1377, 1381, 1388, 1396, 1405, 1410, 1484, 1485, 1486, 1494, 1500, 1503, 1506, 1533, 1598, 1628, 1635, 1653, 2287, 3016, 3033, 3044, 3046, 3046, 3054, 3060, 3070, 3084, 3093, 3098, 3101, 3162, 3173, 3178, 3188, 3193, 3203, 3208
Zero-point energy: 210.6 kcal/mol
Entropy at 298.15 K (vibrations below 60 cm^-1 counted as 60): 558.8 J/(mol K)
Rotational constants (GHz): 0.516, 0.224, 0.202

N#C[C@@H]1CCC[C@@H](Cl)C[C@@H]1NCc1nnc2ncccc2c1O, C16H18ClN5O

Vibrational wavenumbers, cm⁻¹: 6, 23, 37, 61, 85, 101, 113, 137, 139, 152, 172, 228, 237, 257, 264, 306, 316, 329, 349, 377, 385, 427, 440, 450, 489, 493, 503, 544, 566, 596, 610, 617, 634, 673, 697, 712, 720, 747, 769, 805, 809, 834, 840, 862, 902, 911, 922, 937, 956, 962, 978, 1004, 1007, 1023, 1036, 1042, 1061, 1080, 1106, 1122, 1129, 1156, 1161, 1179, 1200, 1228, 1229, 1247, 1251, 1276, 1279, 1297, 1309, 1316, 1334, 1348, 1352, 1361, 1380, 1387, 1401, 1407, 1409, 1414, 1418, 1427, 1454, 1477, 1486, 1490, 1497, 1503, 1506, 1508, 1529, 1588, 1645, 1667, 2283, 3017, 3038, 3041, 3049, 3054, 3060, 3066, 3081, 3082, 3092, 3096, 3101, 3108, 3164, 3202, 3217, 3266, 3503
Zero-point energy: 208.3 kcal/mol
Entropy at 298.15 K (vibrations below 60 cm^-1 counted as 60): 601.6 J/(mol K)
Rotational constants (GHz): 0.435, 0.141, 0.131